Enthalpies of homolysis, computed (isolated molecules, 298.15 K, some bonds left out, ±0.5 kcal/mol)

C=CNC(=S)Nc1ccc(Cl)cc1

| bond | radicals formed | enthalpy of homolysis (kcal/mol) |
| --- | --- | --- |
| C-N | [CH]=C + [NH]C(=S)Nc1ccc(Cl)cc1 | 94.4 |
| C-N | C=C[NH] + S=[C]Nc1ccc(Cl)cc1 | 76.2 |
| C-N | C=CN[C]=S + [NH]c1ccc(Cl)cc1 | 76.9 |
| C-N | C=CNC([NH])=S + Clc1cc[c]cc1 | 94.2 |
| C-Cl | C=CNC(=S)Nc1cc[c]cc1 + [Cl] | 96.8 |
| C-H | [CH]=CNC(=S)Nc1ccc(Cl)cc1 + [H] | 112.5 |
| C-H | C=[C]NC(=S)Nc1ccc(Cl)cc1 + [H] | 108.2 |
| N-H | C=C[N]C(=S)Nc1ccc(Cl)cc1 + [H] | 88.8 |
| N-H | C=CNC(=S)[N]c1ccc(Cl)cc1 + [H] | 89.2 |
| C-H | C=CNC(=S)Nc1[c]cc(Cl)cc1 + [H] | 111.7 |
| C-H | C=CNC(=S)Nc1c[c]c(Cl)cc1 + [H] | 114.6 |

C=CNC(N)=S

| bond | radicals formed | enthalpy of homolysis (kcal/mol) |
| --- | --- | --- |
| C-N | [CH]=C + [NH]C(N)=S | 93.8 |
| C-N | C=C[NH] + N[C]=S | 77.4 |
| C-N | C=CN[C]=S + [NH2] | 92.6 |
| C-H | [CH]=CNC(N)=S + [H] | 111.4 |
| C-H | C=[C]NC(N)=S + [H] | 106.0 |
| N-H | C=C[N]C(N)=S + [H] | 88.2 |
| N-H | C=CNC([NH])=S + [H] | 96.0 |

CC#CNC(=S)NCc1ccccc1

| bond | radicals formed | enthalpy of homolysis (kcal/mol) |
| --- | --- | --- |
| C-C | [CH3] + [C]#CNC(=S)NCc1ccccc1 | 111.4 |
| C-N | [C]#CC + [NH]C(=S)NCc1ccccc1 | 113.1 |
| C-N | CC#C[NH] + S=[C]NCc1ccccc1 | 74.7 |
| C-N | CC#CN[C]=S + [NH]Cc1ccccc1 | 97.5 |
| C-N | CC#CNC([NH])=S + [CH2]c1ccccc1 | 71.4 |
| C-C | [CH2]NC(=S)NC#CC + [c]1ccccc1 | 96.2 |
| C-H | [CH2]C#CNC(=S)NCc1ccccc1 + [H] | 89.4 |
| N-H | CC#C[N]C(=S)NCc1ccccc1 + [H] | 91.8 |
| N-H | CC#CNC(=S)[N]Cc1ccccc1 + [H] | 101.8 |
| C-H | CC#CNC(=S)N[CH]c1ccccc1 + [H] | 82.3 |
| C-H | CC#CNC(=S)NCc1[c]cccc1 + [H] | 112.6 |
| C-H | CC#CNC(=S)NCc1c[c]ccc1 + [H] | 112.6 |
| C-H | CC#CNC(=S)NCc1cc[c]cc1 + [H] | 112.8 |

CC#CNC(=S)NS

| bond | radicals formed | enthalpy of homolysis (kcal/mol) |
| --- | --- | --- |
| C-N | [C]#CC + [NH]C(=S)NS | 110.3 |
| C-N | CC#C[NH] + S=[C]NS | 72.4 |
| C-N | CC#CN[C]=S + [NH]S | 76.1 |
| N-S | CC#CNC([NH])=S + [SH] | 58.0 |
| C-H | [CH2]C#CNC(=S)NS + [H] | 89.8 |
| N-H | CC#C[N]C(=S)NS + [H] | 87.8 |
| N-H | CC#CNC(=S)[N]S + [H] | 81.8 |
| S-H | CC#CNC(=S)N[S] + [H] | 71.0 |

CC#CNC(N)=S

| bond | radicals formed | enthalpy of homolysis (kcal/mol) |
| --- | --- | --- |
| C-C | [CH3] + [C]#CNC(N)=S | 112.1 |
| C-N | [C]#CC + [NH]C(N)=S | 112.1 |
| C-N | CC#C[NH] + N[C]=S | 75.5 |
| C-N | CC#CN[C]=S + [NH2] | 98.5 |
| C-H | [CH2]C#CNC(N)=S + [H] | 89.5 |
| N-H | CC#C[N]C(N)=S + [H] | 89.7 |
| N-H | CC#CNC([NH])=S + [H] | 99.3 |

CC(=O)CNC(=S)NC(C)(C)C

| bond | radicals formed | enthalpy of homolysis (kcal/mol) |
| --- | --- | --- |
| C-C | [CH3] + CC(C)(C)NC(=S)NC[C]=O | 88.3 |
| C-C | C[C]=O + [CH2]NC(=S)NC(C)(C)C | 77.7 |
| C-N | [CH2]C(C)=O + CC(C)(C)NC([NH])=S | 75.1 |
| C-N | CC(=O)C[NH] + CC(C)(C)N[C]=S | 89.1 |
| C-N | CC(=O)CN[C]=S + CC(C)(C)[NH] | 89.1 |
| C-N | CC(=O)CNC([NH])=S + C[C](C)C | 78.1 |
| C-C | C[C](C)NC(=S)NCC(C)=O + [CH3] | 81.8 |
| C-H | [CH2]C(=O)CNC(=S)NC(C)(C)C + [H] | 96.2 |
| C-H | CC(=O)[CH]NC(=S)NC(C)(C)C + [H] | 81.1 |
| N-H | CC(=O)C[N]C(=S)NC(C)(C)C + [H] | 98.6 |
| N-H | CC(=O)CNC(=S)[N]C(C)(C)C + [H] | 99.0 |
| C-H | [CH2]C(C)(C)NC(=S)NCC(C)=O + [H] | 100.4 |

CC(=O)CNC(=S)NCN

| bond | radicals formed | enthalpy of homolysis (kcal/mol) |
| --- | --- | --- |
| C-C | [CH3] + NCNC(=S)NC[C]=O | 86.8 |
| C-C | C[C]=O + [CH2]NC(=S)NCN | 77.5 |
| C-N | [CH2]C(C)=O + [NH]C(=S)NCN | 78.3 |
| C-N | CC(=O)C[NH] + NCN[C]=S | 91.6 |
| C-N | CC(=O)CN[C]=S + [NH]CN | 91.5 |
| C-N | CC(=O)CNC([NH])=S + [CH2]N | 77.6 |
| C-N | [CH2]NC(=S)NCC(C)=O + [NH2] | 81.5 |
| C-H | [CH2]C(=O)CNC(=S)NCN + [H] | 96.3 |
| C-H | CC(=O)[CH]NC(=S)NCN + [H] | 81.4 |
| N-H | CC(=O)C[N]C(=S)NCN + [H] | 100.3 |
| N-H | CC(=O)CNC(=S)[N]CN + [H] | 98.9 |
| C-H | CC(=O)CNC(=S)N[CH]N + [H] | 92.3 |
| N-H | CC(=O)CNC(=S)NC[NH] + [H] | 102.7 |

CC(=O)NC(=S)NOC(F)(F)F

| bond | radicals formed | enthalpy of homolysis (kcal/mol) |
| --- | --- | --- |
| C-C | [CH3] + O=[C]NC(=S)NOC(F)(F)F | 92.2 |
| C-N | C[C]=O + [NH]C(=S)NOC(F)(F)F | 87.1 |
| C-N | CC([NH])=O + FC(F)(F)ON[C]=S | 94.7 |
| C-N | CC(=O)N[C]=S + [NH]OC(F)(F)F | 75.0 |
| N-O | CC(=O)NC([NH])=S + [O]C(F)(F)F | 51.5 |
| C-O | CC(=O)NC(=S)N[O] + F[C](F)F | 70.3 |
| C-F | CC(=O)NC(=S)NO[C](F)F + [F] | 128.6 |
| C-H | [CH2]C(=O)NC(=S)NOC(F)(F)F + [H] | 98.2 |
| N-H | CC(=O)[N]C(=S)NOC(F)(F)F + [H] | 93.4 |
| N-H | CC(=O)NC(=S)[N]OC(F)(F)F + [H] | 87.1 |